Reaction enthalpies from bond strengths, computed (gas phase, 298.15 K, bond dissociation enthalpies in kJ/mol, from a machine-learned potential, ±1.8 kJ/mol)

O=C=CCBr + hydrogen fluoride, F → O=C=C(F)CBr + hydrogen, [H][H]
Broken: C-H in O=C=CCBr 430.2, F-H in hydrogen fluoride, F 570.3
Formed: C-F in O=C=C(F)CBr 421.2, H-H in hydrogen, [H][H] 435.4
ΔH = 1000.5 - 856.6 = 143.9 kJ/mol